# Computed bonds broken and formed (gas phase, 298.15 K, bond dissociation enthalpies in kcal/mol, machine-learned potential, ±0.6 kcal/mol)

C1=CN(Cc2ccccc2)CC1 + chlorine, ClCl → ClC1CC=CN1Cc1ccccc1 + hydrogen chloride, Cl; broken C-H in C1=CN(Cc2ccccc2)CC1 90.5, Cl-Cl in chlorine, ClCl 57.8; formed C-Cl in ClC1CC=CN1Cc1ccccc1 80.4, H-Cl in hydrogen chloride, Cl 103.0; ΔH 148.3 - 183.4 = -35.1 kcal/mol